# Isomers of C5H9ClFN3O2, computed (gas phase, 298.15 K, from a machine-learned potential, ±0.9 kJ/mol)

| isomer | enthalpy above the lowest of these (kJ/mol) |
| --- | --- |
| COC(=O)[C@@]1(F)CNN[C@]1(N)Cl | 5 |
| COC(=O)[C@@]1(F)CNN[C@@]1(N)Cl | 0 |